## Heats of reaction (calculated, gas phase, 298.15 K, ±4 kJ/mol)

| reaction | type | ΔH (kJ/mol) | ΔG (kJ/mol) |
| --- | --- | --- | --- |
| CC(C)CNC(=O)c1cccc(N(C)C)c1 + ClCl -> CC(C)CNC(=O)c1ccc(Cl)c(N(C)C)c1 + Cl | chlorination of the aromatic ring | -113.7 | -108.6 |
| CC(C)CNC(=O)c1cccc(N(C)C)c1 + O[N+](=O)[O-] -> CC(C)CNC(=O)c1cc(N(C)C)cc([N+](=O)[O-])c1 + O | nitration of the aromatic ring with nitric acid | -132.0 | -126.2 |
| CC(C)CNC(=O)c1cccc(N(C)C)c1 + C -> CC + CCCNC(=O)c1cccc(N(C)C)c1 | exchange of groups with methane | 19.7 | 14.1 |
| CC(C)CNC(=O)c1cccc(N(C)C)c1 + ClCl -> CC(C)C(Cl)NC(=O)c1cccc(N(C)C)c1 + Cl | chlorination of a saturated carbon | -132.2 | -128.4 |
| CC(C)CNC(=O)c1cccc(S(C)(=O)=O)c1 + O[N+](=O)[O-] -> CC(C)CNC(=O)c1cc(S(C)(=O)=O)ccc1[N+](=O)[O-] + O | nitration of the aromatic ring with nitric acid | -95.7 | -88.9 |
| CC(C)CNC(=O)c1cccc(S(C)(=O)=O)c1 + ClCl -> CC(C)CNC(=O)c1cccc(S(=O)(=O)CCl)c1 + Cl | chlorination of a saturated carbon | -97.7 | -95.0 |
| CC(C)CNC(=O)c1cccc(S(C)(=O)=O)c1 + ClCl -> CC(C)CNC(=O)c1ccc(Cl)c(S(C)(=O)=O)c1 + Cl | chlorination of the aromatic ring | -108.2 | -105.0 |
| CC(C)CNC(=O)c1cccc(S(C)(=O)=O)c1 + O[N+](=O)[O-] -> CC(C)CNC(=O)c1cc([N+](=O)[O-])cc(S(C)(=O)=O)c1 + O | nitration of the aromatic ring with nitric acid | -114.6 | -108.6 |
| CC(C)CNC(=O)c1cccc(S)c1 + ClCl -> CC(C)CNC(=O)c1ccc(Cl)c(S)c1 + Cl | chlorination of the aromatic ring | -121.1 | -118.3 |
| CC(C)CNC(=O)c1cccc(S)c1 + ClCl -> CC(C)(Cl)CNC(=O)c1cccc(S)c1 + Cl | chlorination of a saturated carbon | -146.0 | -140.7 |
| CC(C)CNC(=O)c1cccc(S)c1 + O[N+](=O)[O-] -> CC(C)CNC(=O)c1cc(S)ccc1[N+](=O)[O-] + O | nitration of the aromatic ring with nitric acid | -107.4 | -100.2 |
| CC(C)CNC(=O)c1cccc(S)c1 + C -> CC(C)C + CNC(=O)c1cccc(S)c1 | exchange of groups with methane | 21.1 | 11.3 |
| CC(C)c1cccc(C(=O)NCC#N)c1 + C -> CC + CCc1cccc(C(=O)NCC#N)c1 | exchange of groups with methane | 16.4 | 11.0 |
| CC(C)c1cccc(C(=O)NCC#N)c1 + O -> CC(C)c1cccc(C(=O)NCC(N)=O)c1 | addition of water to the C≡N bond | -96.7 | -46.6 |
| CC(C)c1cccc(C(=O)NCC#N)c1 + O -> CC(C)c1cccc(C(=O)O)c1 + N#CCN | hydrolysis of the C(=O)-N bond | 10.5 | 3.9 |
| CC(C)c1cccc(C(=O)NCC#N)c1 + C -> Cc1cccc(C(C)C)c1 + N#CCNC=O | exchange of groups with methane | 39.5 | 25.1 |
| CC(C)c1cccc(C(=O)NCC(=O)O)c1 + C -> CCNC(=O)c1cccc(C(C)C)c1 + O=CO | exchange of groups with methane | 37.7 | 28.8 |
| CC(C)c1cccc(C(=O)NCC(=O)O)c1 + ClCl -> CC(C)c1cc(Cl)cc(C(=O)NCC(=O)O)c1 + Cl | chlorination of the aromatic ring | -122.2 | -119.9 |
| CC(C)c1cccc(C(=O)NCC(=O)O)c1 + CN -> CNC(=O)CNC(=O)c1cccc(C(C)C)c1 + O | condensation of the acid with methylamine | -32.6 | -30.6 |
| CC(C)c1cccc(C(=O)NCC(=O)O)c1 + C -> Cc1cccc(C(C)C)c1 + O=CNCC(=O)O | exchange of groups with methane | 37.9 | 23.5 |
| CC(C)c1cccc(C(=O)NCC(F)(F)F)c1 + ClCl -> CC(C)(Cl)c1cccc(C(=O)NCC(F)(F)F)c1 + Cl | chlorination of a saturated carbon | -129.8 | -123.8 |
| CC(C)c1cccc(C(=O)NCC(F)(F)F)c1 + O[N+](=O)[O-] -> CC(C)c1ccc([N+](=O)[O-])c(C(=O)NCC(F)(F)F)c1 + O | nitration of the aromatic ring with nitric acid | -106.3 | -99.6 |
| CC(C)c1cccc(C(=O)NCC(F)(F)F)c1 + O -> CC(C)c1cccc(C(=O)O)c1 + NCC(F)(F)F | hydrolysis of the C(=O)-N bond | 11.3 | 3.5 |
| CC(C)c1cccc(C(=O)NCC(F)(F)F)c1 + O[N+](=O)[O-] -> CC(C)c1cc(C(=O)NCC(F)(F)F)cc([N+](=O)[O-])c1 + O | nitration of the aromatic ring with nitric acid | -125.7 | -118.7 |